## Computed tautomers (isolated molecules, 298.15 K, ±1.2 to 3 kJ/mol)

tautomer A,tautomer B,ΔH (A to B) (kJ/mol),ΔG (A to B) (kJ/mol),B at equilibrium (%)
O=CC1CC(=[N+]([O-])O)CO1,O=CC1CC([N+](=O)[O-])CO1,-51,-48,>99
[O-][N+](O)=C1COC(=CO)C1,O=CC1CC([N+](=O)[O-])CO1,-71,-69,>99
O=[N+]([O-])C1COC(=CO)C1,O=CC1CC([N+](=O)[O-])CO1,-22,-22,>99
C=CC=C(O)C=C(O)Oc1ccccc1,C=CCC(=O)CC(=O)Oc1ccccc1,-93,-96,>99
C=CC=C(O)CC(=O)Oc1ccccc1,C=CCC(=O)CC(=O)Oc1ccccc1,-21,-24,>99
NCC1=NC2=CC(C(=O)O)C=CC2=N1,NCc1nc2ccc(C(=O)O)cc2[nH]1,-160,-156,>99
NCC1=Nc2cc(=C(O)O)ccc2=N1,NCc1nc2ccc(C(=O)O)cc2[nH]1,-180,-177,>99
NCc1nc2cc(C(=O)O)ccc2[nH]1,NCc1nc2ccc(C(=O)O)cc2[nH]1,0,0,54
CC(C)C#CO,CC(C)C=C=O,-128,-123,>99
COC(=O)C1=C(O)OC(Cc2ccccc2)C1,COC(=O)C1CC(Cc2ccccc2)OC1=O,-40,-43,>99
COC(O)=C1CC(Cc2ccccc2)OC1=O,COC(=O)C1CC(Cc2ccccc2)OC1=O,-45,-48,>99
O=CN1CCC(=C(O)O)C1,O=CN1CCC(C(=O)O)C1,-104,-101,>99